Computed heats of reaction (isolated molecules, 298.15 K, ±3 kJ/mol):

reaction	type	heat of reaction (kJ/mol)	ΔG (kJ/mol)	log10 K
CC(C)CC=NCCN + C -> CC + CCCC=NCCN	exchange of groups with methane	18	12	-2.1
CC(C)CC=NCCl + [H][H] -> CC(C)CCNCCl	hydrogenation of the C=N bond	-105	-66	11.5
CC(C)CC=NCF + ClCl -> CC(C)CC=NC(F)Cl + Cl	chlorination of a saturated carbon	-123	-120	21.0